Geometry and vibrations of COC(=O)C/C=C/C(=O)C[N+](=O)[O-], C7H9NO5 (computed, isolated molecules, Å, at the energy minimum):

Frequencies (harmonic, cm-1): 28, 28, 39, 64, 66, 116, 143, 153, 176, 209, 233, 299, 336, 412, 427, 506, 561, 578, 601, 632, 704, 754, 836, 874, 921, 945, 966, 996, 1014, 1031, 1128, 1186, 1191, 1205, 1220, 1242, 1287, 1309, 1331, 1345, 1395, 1406, 1456, 1470, 1481, 1498, 1508, 1613, 1701, 1748, 1798, 3044, 3069, 3110, 3113, 3153, 3177, 3183, 3186, 3186
Zero-point energy: 433 kJ/mol
Entropy at 298.15 K (vibrations below 60 cm^-1 counted as 60): 499.4 J/(mol K)
Rotational constants (GHz): 1.526, 0.338, 0.306

22
COC(=O)C/C=C/C(=O)C[N+](=O)[O-]
C -4.262 -0.043 -0.975
O -3.184 0.731 -0.431
C -2.008 0.094 -0.394
O -1.835 -1.030 -0.789
C -0.945 0.969 0.228
C 0.405 0.341 0.150
C 1.494 0.990 -0.275
C 2.827 0.376 -0.377
O 3.739 0.923 -0.958
C 3.056 -1.011 0.222
N 2.754 -1.016 1.685
O 2.030 -1.899 2.117
O 3.268 -0.129 2.347
H -4.415 -0.940 -0.382
H -5.131 0.602 -0.931
H -4.042 -0.325 -2.001
H -1.230 1.116 1.274
H -0.965 1.951 -0.242
H 0.459 -0.695 0.462
H 1.445 2.016 -0.616
H 2.432 -1.772 -0.236
H 4.109 -1.251 0.121